**Geometry, computed (gas phase, Å, at the energy minimum)**

C[S@](=O)[C@H](N)C(=O)O, C3H7NO3S:

15
C[S@](=O)[C@H](N)C(=O)O C3H7NO3S
H 0.9902 0.4337 2.0924
H 0.2519 1.1855 -0.2218
H 1.4716 -0.8532 -1.7153
H -2.0735 -0.4844 -1.1581
O 1.9111 0.3326 1.7589
S -0.7433 -0.6921 0.7897
N 0.5576 -0.4477 -1.5491
C 0.5428 0.1315 -0.2407
C -2.1468 -0.0992 -0.1441
H -2.1443 0.9891 -0.1175
H 0.3840 0.2416 -2.2635
O -0.7347 0.0888 2.0720
H -3.0363 -0.4860 0.3462
O 2.8750 -0.3463 -0.1235
C 1.8949 0.0060 0.4744

Rotational constants (GHz): 2.783, 1.453, 1.023

CS(=O)(=O)C1=C[C@H]1c1ccc([N+](=O)[O-])cc1, C10H9NO4S:

25
CS(=O)(=O)C1=C[C@H]1c1ccc([N+](=O)[O-])cc1 C10H9NO4S
C 1.0160 -1.0208 -0.6523
N -0.9766 1.2518 4.2003
S -0.0249 0.4266 -3.2116
O -1.2429 2.4443 4.2071
H -0.6269 2.5308 1.9021
H 3.1551 -0.0288 -1.3893
H -0.2673 -1.2721 3.8066
C 0.4765 -0.4110 0.5940
C -0.4739 0.6738 2.9485
H 0.2081 1.5601 -0.2272
O -0.8569 1.3912 -2.5588
H -1.7064 -0.5132 -4.4844
C -1.0344 -0.9176 -3.7306
C -0.1487 -0.6728 2.9182
H 0.5848 -2.2578 1.6832
H 0.9856 -2.1062 -0.6660
O 0.8296 0.8117 -4.2887
O -1.0971 0.5050 5.1608
H -0.4007 -1.6895 -4.1578
C 0.1298 0.9405 0.6555
C 0.3251 -1.2085 1.7293
C 0.9621 -0.3038 -1.9789
C -0.3473 1.4914 1.8358
H -1.5972 -1.2835 -2.8764
C 2.1285 -0.3418 -1.4193

Rotational constants (GHz): 1.288, 0.206, 0.192

C#CCOP(=O)(OC)OC, C5H9O4P:

19
C#CCOP(=O)(OC)OC C5H9O4P
O 1.0968 1.1358 -0.9834
H -3.7062 -3.4314 -1.6843
C -0.4872 -1.6741 -1.0518
C -1.7565 -2.3477 -1.2909
H -0.1062 0.6143 2.9130
C -0.8272 1.1541 2.3041
C 2.3578 1.7924 -0.7864
H 2.7162 2.0682 -1.7715
H 2.2171 2.6849 -0.1806
H 3.0594 1.1176 -0.3025
H -1.7174 0.5479 2.1505
H 0.1425 -2.2652 -0.3879
O -0.7446 -0.3969 -0.4474
O 1.3826 -0.4940 0.9779
C -2.7912 -2.9253 -1.5016
H -1.0954 2.0915 2.7775
H 0.0385 -1.5206 -1.9941
P 0.4675 0.3559 0.2239
O -0.2463 1.4925 1.0356

Rotational constants (GHz): 1.854, 0.741, 0.612

O/N=C\NC#CNc1nc[nH]n1, C5H6N6O:

18
O/N=C\NC#CNc1nc[nH]n1 C5H6N6O
C -3.1328 -2.6417 1.1877
N -1.6969 -0.2113 -0.7091
H -2.4709 0.1301 -1.2494
H 5.0253 2.7861 -1.0396
N 3.3878 2.9510 -0.1500
N -1.8694 -2.6992 1.6212
O 4.2005 2.3047 -1.1152
H -3.9181 -3.2757 1.5596
H 1.4984 2.7801 0.5462
N -3.2563 -1.7113 0.2613
H 2.5458 0.9870 -1.5789
N -1.0984 -1.7816 0.9746
H -1.4586 -3.2953 2.3145
C 2.2354 2.3980 -0.1425
C -0.4867 0.3507 -0.8243
N 1.8547 1.3504 -0.9454
C 0.6294 0.8035 -0.8869
C -1.9891 -1.2256 0.1762

Rotational constants (GHz): 3.670, 0.296, 0.283

CC(C)(C)/C=C(/O)CC1CC1, C10H18O:

29
CC(C)(C)/C=C(/O)CC1CC1 C10H18O
H 0.9764 -2.9144 -2.8595
H 2.3807 -2.5142 -1.7728
H 1.2834 -0.7236 -4.0644
H -1.8009 0.7379 3.2948
O 1.2882 -2.0965 0.8592
C -0.1755 2.1011 1.5779
C 1.3074 -0.2610 -0.6056
H 0.8473 -2.5024 1.6101
H -0.2078 -0.8744 -2.0721
H 2.6931 -0.3322 -2.9821
H -0.5778 -1.0331 2.2240
H 0.2425 2.0118 2.5806
H -0.9507 1.1602 -0.9140
H -0.7593 3.0225 1.5307
H -2.3118 1.9687 -0.1449
C -0.2913 -0.4074 1.3810
H -2.8692 0.0167 2.0852
H -2.3329 0.2144 -0.3644
C 1.7468 -0.8407 -3.0972
H 0.6534 2.1911 0.8775
C 1.5633 -2.1490 -2.3759
H 1.0873 0.8033 -0.6338
C -1.0638 0.8947 1.2567
C -2.1970 0.8521 2.2849
H -2.7785 1.7739 2.2500
H 2.3922 -0.3650 -0.5191
C -1.6965 1.0673 -0.1274
C 0.8577 -0.9196 -1.8887
C 0.6935 -0.8824 0.6091

Rotational constants (GHz): 1.907, 0.599, 0.529

CS(=O)(=O)c1cccc(C(=O)NCO)c1, C9H11NO4S:

26
CS(=O)(=O)c1cccc(C(=O)NCO)c1 C9H11NO4S
H -4.5115 0.8380 0.1456
O -4.0108 1.9980 1.7101
H 2.2221 -3.0918 -3.0027
C -3.7304 1.5409 0.4158
C 2.4378 -0.4614 0.6141
C -0.0347 0.8399 0.5449
H 3.0273 -1.6158 -2.3970
H 3.3762 -0.9962 0.6528
H 1.3226 -1.5476 -2.9556
H 0.9174 2.3915 1.6525
C 2.2826 0.7767 1.2287
H -3.3812 2.7053 1.8838
C 1.3521 -1.0269 -0.0450
H -3.7141 2.3670 -0.2934
H 3.1162 1.2290 1.7456
C -1.3314 1.5830 0.5539
C 2.0855 -2.1515 -2.4727
O 2.6000 -3.2957 -0.2042
C 1.0557 1.4264 1.1867
O 0.2319 -3.1699 -0.9751
S 1.5361 -2.5877 -0.8511
H -0.7006 -0.8703 -0.6080
C 0.1157 -0.3934 -0.0834
H -2.4309 -0.1332 0.4796
O -1.3764 2.7876 0.7588
N -2.4574 0.8582 0.3153

Rotational constants (GHz): 1.087, 0.272, 0.234